Reaction energies, computed (isolated molecules, 298.15 K, ±1.7 to 4 kJ/mol):

reaction	type	ΔH (kJ/mol)	ΔG (kJ/mol)
N#Cc1ccc(C2C(=O)NC(=O)C2C2CC2)cc1 + [H][H] → CCCC1C(=O)NC(=O)C1c1ccc(C#N)cc1	opening of the three-membered ring with hydrogen	-152	-120
N#Cc1ccc(C2C(=O)NC(=O)C2C2CC2)cc1 + O → NC(=O)c1ccc(C2C(=O)NC(=O)C2C2CC2)cc1	addition of water to the C≡N bond	-75	-27
N#Cc1ccc(C2C(=O)NC(=O)C2C2CC2)cc1 + ClCl → N#Cc1ccc(C2(Cl)C(=O)NC(=O)C2C2CC2)cc1 + Cl	chlorination of a saturated carbon	-105	-100
N#Cc1ccc(C2C(=O)NC(=O)C2C2CC2)cc1 + [H][H] → CC(C)C1C(=O)NC(=O)C1c1ccc(C#N)cc1	opening of the three-membered ring with hydrogen	-159	-125
CC(C)C1CC(C#N)CCC1=O + C → CC + CCC1CC(C#N)CCC1=O	exchange of groups with methane	13	8
CC(C)C1CC(C#N)CCC1=O + [H][H] → CC(C)C1CC(C#N)CCC1O	hydrogenation of the C=O bond	-64	-27
CC(C)C1CC(C#N)CCC1=O + O → CC(C)C1CC(C(N)=O)CCC1=O	addition of water to the C≡N bond	-70	-25
CC(C)C1CC(C#N)CCC1=O + O → CC(C)C1CC(C#N)CCC1(O)O	hydration of the carbonyl group	-21	29
CC(=O)C=CC(N)=O + CN → CN=C(C)C=CC(N)=O + O	imine formation with methylamine	-5	1
CC(=O)C=CC(N)=O + [H][H] → CC(O)C=CC(N)=O	hydrogenation of the C=O bond	-57	-21
CC(=O)C=CC(N)=O + O → CC(=O)C(O)CC(N)=O	addition of water to the C=C bond	-55	-1
CC(=O)C=CC(N)=O + CO → COC(C)(O)C=CC(N)=O	addition of methanol to the carbonyl group	-32	24
C#CCc1cc(-c2ccc(Cl)cc2)[nH]n1 + O[N+](=O)[O-] → C#CCc1cc(-c2ccc(Cl)c([N+](=O)[O-])c2)[nH]n1 + O	nitration of the aromatic ring with nitric acid	-95	-88
C#CCc1cc(-c2ccc(Cl)cc2)[nH]n1 + O[N+](=O)[O-] → C#CCc1n[nH]c(-c2ccc(Cl)cc2)c1[N+](=O)[O-] + O	nitration of the aromatic ring with nitric acid	-108	-99
C#CCc1cc(-c2ccc(Cl)cc2)[nH]n1 + [H][H] → C=CCc1cc(-c2ccc(Cl)cc2)[nH]n1	hydrogenation of the C#C bond to C=C	-171	-135
CC#CCS + [H][H] → CC=CCS	hydrogenation of the C#C bond to C=C	-171	-130
CC#CCS + C → CC#CC + CS	exchange of groups with methane	4	1
CC#CCS + ClCl → CC#CC(S)Cl + Cl	chlorination of a saturated carbon	-106	-104
CC#CCS + ClCl → SCC#CCCl + Cl	chlorination of a saturated carbon	-100	-97
OCC(Cl)c1ccc(Cl)cc1 + O → OCC(O)c1ccc(Cl)cc1 + Cl	exchange of chlorine for hydroxyl	16	18
OCC(Cl)c1ccc(Cl)cc1 + O[N+](=O)[O-] → O=[N+]([O-])c1cc(Cl)ccc1C(Cl)CO + O	nitration of the aromatic ring with nitric acid	-105	-97
OCC(Cl)c1ccc(Cl)cc1 + ClCl → OCC(Cl)c1ccc(Cl)c(Cl)c1 + Cl	chlorination of the aromatic ring	-112	-110
OCC(Cl)c1ccc(Cl)cc1 → OC=Cc1ccc(Cl)cc1 + Cl	loss of hydrogen chloride	40	-4